Isomers (computed, gas phase, 298.15 K)

**C9H6N2O (±0.02 eV)**

isomer                  relative enthalpy (eV)
N#Cc1c[nH]c2cc(O)ccc12  0.000
N#Cc1cccc2cc(O)[nH]c12  0.003
N#Cc1cc2cccc(O)c2[nH]1  0.100
N#Cc1ccc2c(O)c[nH]c2c1  0.273
C#Cc1ccc2nc(O)[nH]c2c1  1.075
C#Cc1nc2ccc(O)cc2[nH]1  1.430

**C12H14N2O (±0.011 eV)**

isomer                     relative enthalpy (eV)
C#CC/N=C(\Cc1ccc(N)cc1)OC  0.000
C#CC/N=C(/Cc1ccc(N)cc1)OC  0.166